## Conformers of O=C/C=C/C(=O)OCCCO, calculated (gas phase, atoms numbered as in the SMILES, hydrogens last, ±0.4 kJ/mol)

conformer: shape, energy above the lowest (kJ/mol)
- 1: O1-C2-C3-C4 1°; C3-C4-C5-O6 -179°; C4-C5-O7-C8 178°; C5-O7-C8-C9 96°; O7-C8-C9-C10 -66°; hydrogen bond O11-H···O6 2.00 Å, 0.00
- 2: O1-C2-C3-C4 -180°; C3-C4-C5-O6 -179°; C4-C5-O7-C8 -179°; C5-O7-C8-C9 -179°; O7-C8-C9-C10 -65°, 2.16
- 3: O1-C2-C3-C4 180°; C3-C4-C5-O6 0°; C4-C5-O7-C8 -180°; C5-O7-C8-C9 -81°; O7-C8-C9-C10 -176°, 4.00
- 4: O1-C2-C3-C4 -180°; C3-C4-C5-O6 0°; C4-C5-O7-C8 179°; C5-O7-C8-C9 179°; O7-C8-C9-C10 -61°, 4.92
- 5: O1-C2-C3-C4 -179°; C3-C4-C5-O6 -179°; C4-C5-O7-C8 -179°; C5-O7-C8-C9 82°; O7-C8-C9-C10 55°, 5.41